## Isomers (calculated, isolated molecules, 298.15 K)

### C6H12BNO3 (±0.2 kcal/mol)

isomer	ΔH relative to the lowest isomer listed (kcal/mol)
NC(=O)[C@@H]1CC[C@H](B(O)O)C1	0.0
NC(=O)[C@@H]1CC[C@@H](B(O)O)C1	5.3

### C10H13F3O2 (±0.2 kcal/mol)

isomer	ΔH relative to the lowest isomer listed (kcal/mol)
C=C[C@H](C[C@H](C=C)OC(F)(F)F)[C@@H]1CO1	0.0
C=C[C@@H](C[C@H](C=C)[C@H]1CO1)OC(F)(F)F	0.4
C=C[C@H](C[C@H](C=C)OC(F)(F)F)[C@H]1CO1	0.7
C=C[C@@H](C[C@H](C=C)[C@@H]1CO1)OC(F)(F)F	0.8

### C14H16BN3O5S (±0.3 kcal/mol)

isomer	ΔH relative to the lowest isomer listed (kcal/mol)
C[C@@](C(=O)CCO)(/C(=N/O)c1cccnc1B(O)O)c1nccs1	0.0
C[C@@](C(=O)CCO)(/C(=N\O)c1cccnc1B(O)O)c1nccs1	1.5

### C7H14ClN (±0.19 kcal/mol)

isomer	ΔH relative to the lowest isomer listed (kcal/mol)
NC[C@@H]1CCC[C@H](Cl)C1	0.0
NC[C@@H]1CCC[C@@H](Cl)C1	0.1

### C5H3FN2O2 (±0.5 kcal/mol)

isomer	ΔH relative to the lowest isomer listed (kcal/mol)
O=[N+]([O-])c1ccc(F)nc1	0.0
O=[N+]([O-])c1cccc(F)n1	0.4
O=[N+]([O-])c1cc(F)ccn1	4.9
O=[N+]([O-])c1ccc(F)cn1	6.4
O=[N+]([O-])c1cnccc1F	11.0

### C17H33N5S (±0.3 kcal/mol)

isomer	ΔH relative to the lowest isomer listed (kcal/mol)
N[C@@H]1CCN[C@@H]2[C@H](CSC[C@@H]2NC[C@H]2C[C@@H]3CNCN[C@@H]3C2)C1	0.0
N[C@@H]1CCN[C@@H]2[C@@H](CSC[C@H]2NC[C@H]2C[C@H]3CNCN[C@H]3C2)C1	0.0
N[C@@H]1CCN[C@@H]2[C@@H](CSC[C@@H]2NC[C@@H]2C[C@@H]3CNCN[C@H]3C2)C1	2.6
N[C@@H]1CCN[C@@H]2[C@@H](CSC[C@@H]2NC[C@H]2C[C@@H]3CNCN[C@@H]3C2)C1	3.3

### C14H19ClN6O2 (±0.3 kcal/mol)

isomer	ΔH relative to the lowest isomer listed (kcal/mol)
O=C(Nc1cnc[nH]1)[C@@H]1CCOC[C@H]1CCCn1cc(Cl)nn1	0.0
O=C(Nc1cnc[nH]1)[C@@H]1CCOC[C@@H]1CCCn1cc(Cl)nn1	1.2

### C13H11N3O3 (±0.8 kcal/mol)

isomer	ΔH relative to the lowest isomer listed (kcal/mol)
O=C(O)N(C(=O)Nc1ccccn1)c1ccccc1	0.0
CC(=O)Nc1cc(OC(=O)c2ccccn2)ccn1	22.2
COC(=O)c1cccc(NC(=O)c2cccnn2)c1	40.8
COc1cc2nnoc2cc1Cc1cccc(O)n1	72.9
O=Cc1cccc(OCCC(=O)c2ccnnn2)c1	96.4